Computed reaction thermochemistry (gas phase, 298.15 K, ±2 kJ/mol)

reaction: heat of reaction (kJ/mol) | ΔG (kJ/mol)
N#CC(N)CS + ClCl = N#CC(N)(Cl)CS + Cl: -122 | -119
N#CC(N)CS + ClCl = N#CC(N)C(S)Cl + Cl: -111 | -109
N#CC(N)CS + C = C#N + CC(N)CS: 29 | 27
N#CC(N)CS + C = CC(N)C#N + CS: 16 | 6